## Calculated conformers of CP(C)N1[C@H](Cl)CC[C@H]2CCC[C@H]21 (isolated molecules, atoms numbered as in the SMILES, hydrogens last, from a machine-learned potential, ±0.1 kcal/mol)

| conformer | shape | energy above the lowest (kcal/mol) |
| --- | --- | --- |
| 1 | C1-P2-N4-C5 42°; P2 on N4 equatorial; Cl6 on C5 axial; C10 on C9 axial; C12 on C13 equatorial | 0.00 |
| 2 | C1-P2-N4-C5 104° | 2.51 |
| 3 | C1-P2-N4-C5 50° | 3.91 |
| 4 | C1-P2-N4-C5 -57° | 3.95 |
| 5 | C1-P2-N4-C5 -58° | 3.99 |